# Conformers, calculated (isolated molecules, atoms numbered as in the SMILES, hydrogens last, from a machine-learned potential, ±0.1 kcal/mol)

## N#Cc1ccc(/C=C(/O)C[C@@H]2CO2)cc1

| conformer | shape | energy above the lowest (kcal/mol) |
| --- | --- | --- |
| 1 | C5-C6-C7-C8 138°; C7-C8-O9-H19 160°; C7-C8-C10-C11 -126°; C8-C10-C11-C12 24°; hydrogen bond O9-H···O13 1.85 Å | 0.00 |
| 2 | C5-C6-C7-C8 44°; C7-C8-O9-H19 159°; C7-C8-C10-C11 -123°; C8-C10-C11-C12 21°; hydrogen bond O9-H···O13 1.93 Å | 0.02 |
| 3 | C5-C6-C7-C8 44°; C7-C8-O9-H19 -168°; C7-C8-C10-C11 124°; C8-C10-C11-C12 136°; hydrogen bond O9-H···O13 1.95 Å | 0.53 |
| 4 | C5-C6-C7-C8 42°; C7-C8-O9-H19 5°; C7-C8-C10-C11 -113°; C8-C10-C11-C12 149° | 0.79 |

## N#Cc1ccc(/C=C(\O)C[C@@H]2CO2)cc1

| conformer | shape | energy above the lowest (kcal/mol) |
| --- | --- | --- |
| 1 | C5-C6-C7-C8 3°; C7-C8-O9-H19 161°; C7-C8-C10-C11 -126°; C8-C10-C11-C12 23°; hydrogen bond O9-H···O13 1.86 Å | 0.00 |
| 2 | C5-C6-C7-C8 178°; C7-C8-O9-H19 -169°; C7-C8-C10-C11 124°; C8-C10-C11-C12 135°; hydrogen bond O9-H···O13 1.96 Å | 0.58 |
| 3 | C5-C6-C7-C8 142°; C7-C8-O9-H19 -9°; C7-C8-C10-C11 -14°; C8-C10-C11-C12 145° | 3.64 |
| 4 | C5-C6-C7-C8 140°; C7-C8-O9-H19 -7°; C7-C8-C10-C11 -115°; C8-C10-C11-C12 -92° | 4.03 |
| 5 | C5-C6-C7-C8 -139°; C7-C8-O9-H19 6°; C7-C8-C10-C11 -109°; C8-C10-C11-C12 -92° | 4.05 |

## N#Cc1ccc(/C=C(\O)C[SiH3])cc1

| conformer | shape | energy above the lowest (kcal/mol) |
| --- | --- | --- |
| 1 | C5-C6-C7-C8 40°; C7-C8-O9-H17 8°; C7-C8-C10-Si11 117° | 0.00 |
| 2 | C5-C6-C7-C8 141°; C7-C8-O9-H17 -7°; C7-C8-C10-Si11 100° | 0.05 |
| 3 | C5-C6-C7-C8 180°; C7-C8-O9-H17 -177°; C7-C8-C10-Si11 111° | 0.59 |
| 4 | C5-C6-C7-C8 3°; C7-C8-O9-H17 179°; C7-C8-C10-Si11 -1° | 1.31 |

## N#Cc1ccc(C/C(O)=C\C(N)=O)cc1

| conformer | shape | energy above the lowest (kcal/mol) |
| --- | --- | --- |
| 1 | C5-C6-C7-C8 92°; C6-C7-C8-O9 78°; C7-C8-O9-H20 -176°; C8-C10-C11-N12 -173°; C10-C11-N12-H22 13° | 0.00 |
| 2 | C5-C6-C7-C8 -106°; C6-C7-C8-O9 72°; C7-C8-O9-H20 -7°; C8-C10-C11-N12 -170°; C10-C11-N12-H22 13° | 0.83 |
| 3 | C5-C6-C7-C8 72°; C6-C7-C8-O9 70°; C7-C8-O9-H20 -8°; C8-C10-C11-N12 -168°; C10-C11-N12-H22 15° | 0.84 |

## N#Cc1ccc(C/C(O)=C/CC(=O)O)cc1

| conformer | shape | energy above the lowest (kcal/mol) |
| --- | --- | --- |
| 1 | C5-C6-C7-C8 85°; C6-C7-C8-O9 -176°; C7-C8-O9-H21 -156°; C8-C10-C11-C12 -67°; C10-C11-C12-O13 69°; hydrogen bond O9-H···O13 1.84 Å | 0.00 |
| 2 | C5-C6-C7-C8 86°; C6-C7-C8-O9 -63°; C7-C8-O9-H21 -159°; C8-C10-C11-C12 -65°; C10-C11-C12-O13 70°; hydrogen bond O9-H···O13 1.83 Å | 0.28 |
| 3 | C5-C6-C7-C8 101°; C6-C7-C8-O9 71°; C7-C8-O9-H21 -176°; C8-C10-C11-C12 -4°; C10-C11-C12-O13 3°; hydrogen bond O9-H···O13 1.69 Å | 1.91 |
| 4 | C5-C6-C7-C8 94°; C6-C7-C8-O9 175°; C7-C8-O9-H21 157°; C8-C10-C11-C12 79°; C10-C11-C12-O13 102° | 2.17 |
| 5 | C5-C6-C7-C8 -84°; C6-C7-C8-O9 66°; C7-C8-O9-H21 160°; C8-C10-C11-C12 79°; C10-C11-C12-O13 103° | 2.45 |

## N#Cc1ccc(C/C(O)=C/CCO)cc1

| conformer | shape | energy above the lowest (kcal/mol) |
| --- | --- | --- |
| 1 | C5-C6-C7-C8 82°; C6-C7-C8-O9 -67°; C7-C8-O9-H20 155°; C8-C10-C11-C12 75°; C10-C11-C12-O13 -72°; hydrogen bond O9-H···O13 1.81 Å | 0.00 |
| 2 | C5-C6-C7-C8 -124°; C6-C7-C8-O9 62°; C7-C8-O9-H20 159°; C8-C10-C11-C12 74°; C10-C11-C12-O13 -72°; hydrogen bond O9-H···O13 1.82 Å | 0.69 |
| 3 | C5-C6-C7-C8 84°; C6-C7-C8-O9 -176°; C7-C8-O9-H20 -159°; C8-C10-C11-C12 -81°; C10-C11-C12-O13 62°; hydrogen bond O9-H···O13 1.98 Å | 0.86 |
| 4 | C5-C6-C7-C8 -84°; C6-C7-C8-O9 67°; C7-C8-O9-H20 -163°; C8-C10-C11-C12 -58°; C10-C11-C12-O13 75°; hydrogen bond O9-H···O13 1.76 Å | 1.22 |
| 5 | C5-C6-C7-C8 80°; C6-C7-C8-O9 -70°; C7-C8-O9-H20 173°; C8-C10-C11-C12 -30°; C10-C11-C12-O13 71°; hydrogen bond O9-H···O13 1.72 Å | 1.28 |